Vibrations (calculated, isolated molecules, harmonic):

C#C[C@@H]1CC[C@@]2(O)N[C@@H]3N[C@@H]3[C@@H]2SC1, C10H14N2OS

Harmonic vibrations (cm^-1): 47, 111, 125, 152, 181, 211, 226, 256, 326, 340, 355, 395, 434, 455, 477, 504, 525, 566, 621, 644, 649, 669, 673, 769, 776, 808, 810, 834, 869, 879, 883, 906, 947, 989, 996, 1031, 1040, 1050, 1079, 1096, 1108, 1116, 1145, 1154, 1193, 1206, 1248, 1266, 1271, 1276, 1297, 1312, 1322, 1348, 1366, 1380, 1398, 1412, 1457, 1470, 1476, 1484, 1499, 2167, 3026, 3042, 3055, 3058, 3069, 3087, 3105, 3126, 3194, 3207, 3463, 3524, 3530, 3668
Zero-point energy: 611 kJ/mol
Entropy at 298.15 K (vibrations below 60 cm^-1 counted as 60): 453.8 J/(mol K)
Rotational constants (GHz): 1.387, 0.442, 0.375

O=C(c1ccccc1)[C@@H]1CC[C@H](F)[C@@H]1[C@H](O)C1CCCCC1, C19H25FO2

Harmonic vibrations (cm^-1): 26, 35, 49, 57, 62, 122, 133, 142, 154, 162, 168, 192, 224, 231, 278, 299, 316, 333, 375, 405, 409, 428, 430, 439, 446, 479, 517, 518, 534, 582, 623, 626, 665, 696, 704, 748, 786, 800, 808, 817, 844, 863, 867, 884, 904, 907, 925, 940, 944, 954, 990, 1000, 1014, 1017, 1017, 1030, 1045, 1052, 1059, 1067, 1073, 1092, 1102, 1111, 1117, 1124, 1130, 1155, 1165, 1176, 1198, 1204, 1212, 1225, 1239, 1246, 1274, 1290, 1292, 1301, 1307, 1310, 1327, 1334, 1336, 1346, 1348, 1357, 1371, 1379, 1382, 1388, 1392, 1397, 1401, 1407, 1423, 1451, 1482, 1485, 1490, 1492, 1493, 1497, 1510, 1519, 1528, 1628, 1646, 1718, 3003, 3004, 3010, 3015, 3019, 3027, 3034, 3055, 3057, 3068, 3071, 3074, 3075, 3077, 3085, 3098, 3102, 3131, 3146, 3185, 3193, 3201, 3209, 3214, 3740
Zero-point energy: 1076 kJ/mol
Entropy at 298.15 K (vibrations below 60 cm^-1 counted as 60): 599.2 J/(mol K)
Rotational constants (GHz): 0.347, 0.256, 0.187